Computed proton affinities (gas phase, 298.15 K, machine-learned potential, ±0.4 kcal/mol):

**CC(=O)COC(=O)CF**

ion formed: atom | proton affinity (kcal/mol)
CC(=[OH+])COC(=O)CF: O | 196.7
CC(=O)COC(=[OH+])CF: O | 196.2

**COCNCCl**

COC[NH2+]CCl: N | 208.5
C[OH+]CNCCl: O | 200.9